**Computed vibrations (gas phase, harmonic)**

**C(#C[C@@H]1CSCC[C@@]23SCN[C@@H]2C[C@H]13)c1ccccc1, C17H19NS2**

Frequencies (harmonic, cm-1): 8, 29, 31, 66, 95, 124, 135, 150, 183, 226, 248, 280, 296, 305, 333, 372, 386, 398, 407, 454, 472, 497, 506, 530, 538, 563, 590, 628, 632, 660, 677, 702, 713, 722, 768, 770, 798, 813, 846, 856, 887, 892, 931, 941, 963, 983, 988, 992, 1005, 1006, 1014, 1020, 1038, 1050, 1056, 1097, 1098, 1130, 1137, 1144, 1173, 1177, 1194, 1197, 1210, 1214, 1243, 1247, 1261, 1272, 1278, 1282, 1301, 1306, 1323, 1334, 1343, 1352, 1368, 1375, 1398, 1460, 1467, 1473, 1476, 1476, 1493, 1512, 1530, 1619, 1649, 2289, 3017, 3022, 3043, 3064, 3064, 3070, 3076, 3083, 3091, 3102, 3122, 3137, 3147, 3181, 3187, 3196, 3204, 3211, 3520
Zero-point energy: 849.4 kJ/mol
Entropy at 298.15 K (vibrations below 60 cm^-1 counted as 60): 560.2 J/(mol K)
Rotational constants (GHz): 0.528, 0.176, 0.150

**C(#C[C@@H]1CSCC[C@]23SCN[C@@H]2C[C@H]13)c1ccccc1, C17H19NS2**

Frequencies (harmonic, cm-1): 2, 25, 28, 59, 99, 114, 137, 157, 177, 228, 243, 267, 280, 295, 333, 349, 374, 407, 424, 447, 470, 478, 506, 511, 527, 540, 547, 604, 631, 644, 684, 702, 713, 754, 769, 788, 807, 826, 849, 854, 858, 886, 926, 934, 962, 983, 989, 995, 1007, 1007, 1018, 1026, 1034, 1050, 1061, 1071, 1097, 1102, 1135, 1160, 1174, 1191, 1197, 1209, 1218, 1221, 1246, 1260, 1261, 1271, 1285, 1288, 1307, 1318, 1322, 1340, 1347, 1352, 1383, 1412, 1423, 1464, 1470, 1473, 1477, 1498, 1514, 1527, 1530, 1620, 1649, 2290, 3015, 3037, 3039, 3054, 3058, 3075, 3076, 3092, 3098, 3110, 3110, 3160, 3177, 3184, 3190, 3199, 3205, 3212, 3514
Zero-point energy: 849.9 kJ/mol
Entropy at 298.15 K (vibrations below 60 cm^-1 counted as 60): 566.2 J/(mol K)
Rotational constants (GHz): 0.515, 0.128, 0.114

**O/N=C/c1nnn(C#Cc2cnc(C(F)(F)F)cn2)n1, C9H4F3N7O**

Frequencies (harmonic, cm-1): 14, 24, 26, 36, 54, 90, 103, 148, 162, 183, 189, 210, 265, 368, 377, 395, 408, 420, 422, 454, 458, 462, 520, 536, 562, 587, 623, 650, 673, 708, 762, 787, 808, 849, 884, 943, 945, 969, 983, 1014, 1042, 1090, 1120, 1151, 1185, 1214, 1219, 1250, 1268, 1286, 1315, 1340, 1382, 1401, 1429, 1460, 1532, 1559, 1574, 1621, 1692, 2338, 3161, 3198, 3218, 3834
Zero-point energy: 376.5 kJ/mol
Entropy at 298.15 K (vibrations below 60 cm^-1 counted as 60): 560.9 J/(mol K)
Rotational constants (GHz): 1.893, 0.080, 0.078

**NC(=O)[C@@H]1CO[C@@H](O)[C@H](CO)C1, C7H13NO4**

Frequencies (harmonic, cm-1): 27, 78, 90, 132, 178, 200, 235, 237, 296, 307, 328, 350, 380, 399, 486, 493, 538, 566, 587, 598, 666, 768, 851, 896, 911, 946, 1016, 1017, 1072, 1076, 1108, 1117, 1126, 1138, 1146, 1174, 1205, 1232, 1254, 1290, 1304, 1318, 1344, 1355, 1370, 1385, 1400, 1408, 1436, 1460, 1472, 1500, 1512, 1520, 1628, 1761, 2939, 2980, 3022, 3033, 3048, 3053, 3083, 3089, 3119, 3608, 3752, 3800, 3830
Zero-point energy: 556.5 kJ/mol
Entropy at 298.15 K (vibrations below 60 cm^-1 counted as 60): 453.2 J/(mol K)
Rotational constants (GHz): 1.827, 0.524, 0.449

**NC(=O)[C@@H]1CO[C@H](O)[C@@H](CO)C1, C7H13NO4**

Frequencies (harmonic, cm-1): 52, 84, 96, 102, 194, 220, 250, 283, 300, 319, 344, 361, 404, 434, 468, 478, 534, 566, 617, 659, 729, 770, 840, 880, 924, 932, 956, 992, 1017, 1073, 1077, 1122, 1126, 1145, 1163, 1178, 1200, 1207, 1263, 1278, 1304, 1312, 1339, 1354, 1356, 1381, 1391, 1408, 1423, 1452, 1476, 1502, 1510, 1525, 1628, 1756, 2999, 3008, 3016, 3047, 3054, 3078, 3079, 3105, 3115, 3556, 3705, 3837, 3865
Zero-point energy: 557.6 kJ/mol
Entropy at 298.15 K (vibrations below 60 cm^-1 counted as 60): 447.9 J/(mol K)
Rotational constants (GHz): 1.436, 0.694, 0.581

**NC(=O)[C@@H]1CO[C@H](O)[C@H](CO)C1, C7H13NO4**

Frequencies (harmonic, cm-1): 28, 88, 98, 154, 180, 196, 243, 262, 270, 311, 353, 380, 387, 461, 496, 506, 534, 572, 607, 669, 718, 736, 845, 901, 933, 942, 961, 967, 998, 1029, 1091, 1118, 1128, 1145, 1166, 1172, 1211, 1251, 1259, 1266, 1305, 1317, 1343, 1376, 1382, 1391, 1399, 1408, 1424, 1456, 1458, 1504, 1514, 1517, 1627, 1754, 2996, 3031, 3032, 3034, 3047, 3059, 3087, 3090, 3158, 3614, 3755, 3792, 3829
Zero-point energy: 558.2 kJ/mol
Entropy at 298.15 K (vibrations below 60 cm^-1 counted as 60): 446.8 J/(mol K)
Rotational constants (GHz): 1.548, 0.629, 0.511